Computed vibrations (isolated molecules, harmonic)

C=C(C)S, C3H6S:

Vibrational wavenumbers, cm⁻¹: 160, 254, 320, 399, 440, 653, 691, 870, 898, 959, 1039, 1071, 1231, 1412, 1445, 1485, 1501, 1674, 2711, 3039, 3105, 3137, 3152, 3243
Zero-point energy: 49.9 kcal/mol
Entropy at 298.15 K (vibrations below 60 cm^-1 counted as 60): 304.3 J/(mol K)
Rotational constants (GHz): 9.160, 4.928, 3.269

C(=C/[C@H]1CC[C@@H]2c3nnccc3CC[C@@H]2C1)/c1cn[nH]c1, C17H20N4:

Vibrational wavenumbers, cm⁻¹: 18, 34, 52, 74, 95, 111, 146, 186, 202, 222, 268, 274, 290, 316, 327, 374, 409, 426, 451, 495, 505, 524, 536, 560, 589, 598, 632, 658, 690, 696, 726, 754, 766, 793, 813, 818, 830, 854, 869, 878, 883, 914, 947, 958, 969, 988, 990, 1001, 1008, 1027, 1044, 1064, 1065, 1071, 1092, 1102, 1125, 1126, 1138, 1167, 1172, 1184, 1198, 1220, 1234, 1246, 1252, 1268, 1276, 1284, 1291, 1297, 1317, 1325, 1337, 1341, 1360, 1374, 1380, 1390, 1395, 1400, 1410, 1416, 1418, 1453, 1470, 1484, 1485, 1492, 1499, 1506, 1511, 1593, 1596, 1625, 1704, 2996, 3012, 3016, 3023, 3024, 3037, 3040, 3044, 3062, 3074, 3077, 3085, 3093, 3132, 3158, 3178, 3198, 3263, 3264, 3690
Zero-point energy: 219.0 kcal/mol
Entropy at 298.15 K (vibrations below 60 cm^-1 counted as 60): 548.9 J/(mol K)
Rotational constants (GHz): 0.778, 0.147, 0.131

C(=C\[C@H]1CC[C@H]2c3nnccc3CC[C@H]2C1)/c1cn[nH]c1, C17H20N4:

Vibrational wavenumbers, cm⁻¹: 24, 27, 47, 80, 88, 104, 160, 165, 194, 216, 252, 269, 302, 339, 357, 381, 409, 416, 453, 456, 485, 507, 510, 520, 552, 588, 646, 654, 689, 702, 738, 785, 792, 800, 817, 832, 846, 859, 868, 874, 880, 927, 942, 948, 963, 983, 987, 992, 1007, 1013, 1051, 1065, 1073, 1075, 1087, 1113, 1124, 1131, 1146, 1151, 1167, 1186, 1202, 1217, 1224, 1242, 1250, 1262, 1264, 1283, 1288, 1321, 1325, 1334, 1342, 1350, 1357, 1370, 1377, 1384, 1396, 1398, 1399, 1410, 1419, 1429, 1466, 1483, 1488, 1489, 1499, 1503, 1504, 1593, 1601, 1625, 1717, 2973, 3002, 3014, 3018, 3024, 3031, 3033, 3034, 3061, 3073, 3078, 3083, 3121, 3127, 3164, 3177, 3199, 3251, 3263, 3692
Zero-point energy: 218.8 kcal/mol
Entropy at 298.15 K (vibrations below 60 cm^-1 counted as 60): 552.0 J/(mol K)
Rotational constants (GHz): 0.565, 0.146, 0.137

C(=C\[C@H]1CC[C@@H]2c3nnccc3CC[C@H]2C1)/c1cn[nH]c1, C17H20N4:

Vibrational wavenumbers, cm⁻¹: 25, 28, 34, 69, 84, 101, 133, 163, 188, 217, 229, 259, 289, 334, 343, 381, 413, 420, 428, 433, 471, 485, 508, 515, 546, 568, 615, 651, 686, 690, 748, 749, 794, 799, 816, 839, 848, 865, 873, 876, 896, 906, 947, 966, 985, 987, 992, 1007, 1015, 1029, 1060, 1065, 1071, 1093, 1107, 1121, 1126, 1140, 1149, 1157, 1167, 1180, 1195, 1214, 1234, 1245, 1249, 1266, 1273, 1278, 1291, 1306, 1321, 1326, 1334, 1339, 1362, 1366, 1373, 1378, 1388, 1398, 1401, 1407, 1412, 1432, 1466, 1482, 1485, 1494, 1499, 1503, 1503, 1594, 1602, 1626, 1718, 2968, 2980, 2999, 3005, 3014, 3023, 3025, 3026, 3062, 3073, 3078, 3080, 3118, 3123, 3140, 3176, 3198, 3252, 3264, 3692
Zero-point energy: 218.3 kcal/mol
Entropy at 298.15 K (vibrations below 60 cm^-1 counted as 60): 558.6 J/(mol K)
Rotational constants (GHz): 1.176, 0.101, 0.096

OCCc1ccccc1CSc1ccccc1, C15H16OS:

Vibrational wavenumbers, cm⁻¹: 29, 45, 54, 95, 103, 104, 126, 171, 208, 257, 294, 324, 342, 396, 412, 416, 436, 466, 489, 493, 512, 580, 608, 622, 685, 706, 715, 738, 758, 761, 777, 844, 864, 867, 887, 902, 946, 963, 977, 996, 998, 1012, 1016, 1034, 1045, 1073, 1096, 1108, 1120, 1121, 1171, 1174, 1178, 1191, 1204, 1210, 1240, 1266, 1275, 1307, 1322, 1332, 1353, 1374, 1388, 1449, 1473, 1475, 1485, 1494, 1517, 1523, 1532, 1622, 1627, 1632, 1652, 3009, 3040, 3066, 3078, 3101, 3121, 3166, 3171, 3180, 3186, 3190, 3194, 3200, 3205, 3208, 3702
Zero-point energy: 171.4 kcal/mol
Entropy at 298.15 K (vibrations below 60 cm^-1 counted as 60): 519.6 J/(mol K)
Rotational constants (GHz): 0.622, 0.363, 0.308

CO[C@H](N)N1C[C@H](N)CC[C@@H](C(C)(C)C)C1, C12H27N3O:

Vibrational wavenumbers, cm⁻¹: 29, 54, 68, 93, 104, 128, 150, 166, 199, 226, 243, 247, 266, 277, 281, 286, 296, 314, 334, 341, 356, 386, 396, 442, 449, 472, 489, 508, 566, 600, 637, 678, 736, 788, 831, 859, 876, 896, 916, 927, 946, 949, 952, 959, 990, 999, 1026, 1040, 1046, 1053, 1074, 1112, 1116, 1131, 1147, 1176, 1179, 1188, 1208, 1214, 1227, 1249, 1257, 1261, 1282, 1294, 1312, 1341, 1353, 1364, 1373, 1383, 1396, 1400, 1403, 1406, 1410, 1422, 1430, 1434, 1440, 1472, 1487, 1488, 1490, 1492, 1493, 1496, 1498, 1512, 1515, 1516, 1522, 1528, 1644, 1663, 2956, 2991, 3003, 3008, 3011, 3016, 3022, 3026, 3030, 3033, 3053, 3068, 3088, 3092, 3093, 3096, 3097, 3100, 3101, 3110, 3114, 3115, 3148, 3491, 3507, 3578, 3590
Zero-point energy: 249.0 kcal/mol
Entropy at 298.15 K (vibrations below 60 cm^-1 counted as 60): 561.2 J/(mol K)
Rotational constants (GHz): 0.739, 0.357, 0.297